Proton affinities, computed (isolated molecules, 298.15 K, machine-learned potential, ±2 kJ/mol)

O=C(O)C1COCN1

| ion formed | atom | proton affinity (kJ/mol) |
| --- | --- | --- |
| O=C(O)C1COC[NH2+]1 | N | 904 |
| OC(=[OH+])C1COCN1 | O | 819 |
| O=C(O)C1C[OH+]CN1 | O | 817 |

O=C(O)C1CSCO1

| ion formed | atom | proton affinity (kJ/mol) |
| --- | --- | --- |
| O=C(O)C1C[SH+]CO1 | S | 822 |
| OC(=[OH+])C1CSCO1 | O | 821 |
| O=C(O)C1CSC[OH+]1 | O | 811 |
| O=C([OH2+])C1CSCO1 | O | 739 |

O=C(O)C1NCCCO1

| ion formed | atom | proton affinity (kJ/mol) |
| --- | --- | --- |
| O=C(O)C1[NH2+]CCCO1 | N | 916 |

O=C(O)C1NCCS1

| ion formed | atom | proton affinity (kJ/mol) |
| --- | --- | --- |
| O=C(O)C1[NH2+]CCS1 | N | 902 |
| OC(=[OH+])C1NCCS1 | O | 831 |
| O=C(O)C1NCC[SH+]1 | S | 827 |

O=C(O)Cc1ncsn1

| ion formed | atom | proton affinity (kJ/mol) |
| --- | --- | --- |
| O=C(O)Cc1nsc[nH+]1 | N | 900 |
| O=C(O)Cc1ncs[nH+]1 | N | 883 |

O=C(O)Cn1cncn1

| ion formed | atom | proton affinity (kJ/mol) |
| --- | --- | --- |
| O=C(O)Cn1c[nH+]cn1 | N | 916 |
| O=C(O)Cn1cnc[nH+]1 | N | 879 |

O=C(O)Oc1nnns1

| ion formed | atom | proton affinity (kJ/mol) |
| --- | --- | --- |
| O=C(O)Oc1n[nH+]ns1 | N | 839 |
| O=C(O)Oc1[nH+]nns1 | N | 837 |
| O=C(O)Oc1nn[nH+]s1 | N | 816 |
| OC(=[OH+])Oc1nnns1 | O | 759 |
| O=C(O)[OH+]c1nnns1 | O | 614 |

O=C(O)c1cc[nH]c1

| ion formed | atom | proton affinity (kJ/mol) |
| --- | --- | --- |
| OC(=[OH+])c1cc[nH]c1 | O | 862 |

O=C(O)c1ccsn1

| ion formed | atom | proton affinity (kJ/mol) |
| --- | --- | --- |
| O=C(O)c1ccs[nH+]1 | N | 862 |
| OC(=[OH+])c1ccsn1 | O | 827 |
| O=C([OH2+])c1ccsn1 | O | 744 |

O=C(O)c1cncnn1

| ion formed | atom | proton affinity (kJ/mol) |
| --- | --- | --- |
| O=C(O)c1cncn[nH+]1 | N | 845 |
| O=C(O)c1cnc[nH+]n1 | N | 843 |
| O=C(O)c1c[nH+]cnn1 | N | 805 |
| OC(=[OH+])c1cncnn1 | O | 786 |
| O=C([OH2+])c1cncnn1 | O | 710 |

O=C(O)c1cnn[nH]1

| ion formed | atom | proton affinity (kJ/mol) |
| --- | --- | --- |
| O=C(O)c1c[nH+]n[nH]1 | N | 874 |
| O=C(O)c1cn[nH+][nH]1 | N | 821 |
| OC(=[OH+])c1cnn[nH]1 | O | 756 |

O=C(O)c1cnncn1

| ion formed | atom | proton affinity (kJ/mol) |
| --- | --- | --- |
| O=C(O)c1cn[nH+]cn1 | N | 847 |
| O=C(O)c1c[nH+]ncn1 | N | 841 |
| O=C(O)c1cnnc[nH+]1 | N | 821 |
| OC(=[OH+])c1cnncn1 | O | 775 |
| O=C([OH2+])c1cnncn1 | O | 696 |